## Computed conformers (isolated molecules, atoms numbered as in the SMILES, hydrogens last, from a machine-learned potential, ±0.004 eV)

### CC[C@@H]1C=C1P(C)C

{"conformer": "1", "shape": "C1-C2-C3-C4 144°; C4-C5-P6-C7 136°", "energy_above_the_lowest_ev": 0.000}
{"conformer": "2", "shape": "C1-C2-C3-C4 -85°; C4-C5-P6-C7 -133°", "energy_above_the_lowest_ev": 0.007}
{"conformer": "3", "shape": "C1-C2-C3-C4 153°; C4-C5-P6-C7 -32°", "energy_above_the_lowest_ev": 0.010}
{"conformer": "4", "shape": "C1-C2-C3-C4 30°; C4-C5-P6-C7 134°", "energy_above_the_lowest_ev": 0.010}
{"conformer": "5", "shape": "C1-C2-C3-C4 27°; C4-C5-P6-C7 -141°", "energy_above_the_lowest_ev": 0.012}

### CC(C)(C)CNS(=O)(=O)CS

{"conformer": "1", "shape": "C1-C2-C5-N6 -58°; C2-C5-N6-S7 -150°; C5-N6-S7-O8 50°; N6-S7-C10-S11 -58°; S7-C10-S11-H26 -58°", "energy_above_the_lowest_ev": 0.000}
{"conformer": "2", "shape": "C1-C2-C5-N6 -179°; C2-C5-N6-S7 -127°; C5-N6-S7-O8 -15°; N6-S7-C10-S11 60°; S7-C10-S11-H26 59°", "energy_above_the_lowest_ev": 0.043}
{"conformer": "3", "shape": "C1-C2-C5-N6 -179°; C2-C5-N6-S7 -164°; C5-N6-S7-O8 -143°; N6-S7-C10-S11 -63°; S7-C10-S11-H26 -64°", "energy_above_the_lowest_ev": 0.058}
{"conformer": "4", "shape": "C1-C2-C5-N6 62°; C2-C5-N6-S7 -170°; C5-N6-S7-O8 -140°; N6-S7-C10-S11 -57°; S7-C10-S11-H26 76°", "energy_above_the_lowest_ev": 0.099}
{"conformer": "5", "shape": "C1-C2-C5-N6 63°; C2-C5-N6-S7 -157°; C5-N6-S7-O8 -150°; N6-S7-C10-S11 -175°; S7-C10-S11-H26 60°", "energy_above_the_lowest_ev": 0.125}

### FC(F)(F)O[C@@H]1C[C@@H]2CCCC[C@@]2(/N=C/c2c[nH]nn2)C1

{"conformer": "1", "shape": "F1-C2-O5-C6 -176°; C2-O5-C6-C7 -149°; C12-C13-N14-C15 67°; N14-C15-C16-C17 -3°; C7 on C8 equatorial; N14 on C13 axial; C21 on C13 equatorial", "energy_above_the_lowest_ev": 0.000}
{"conformer": "2", "shape": "F1-C2-O5-C6 55°; C2-O5-C6-C7 -88°; C12-C13-N14-C15 68°; N14-C15-C16-C17 -5°; C7 on C8 equatorial; N14 on C13 axial; C21 on C13 equatorial", "energy_above_the_lowest_ev": 0.003}
{"conformer": "3", "shape": "F1-C2-O5-C6 -57°; C2-O5-C6-C7 -149°; C12-C13-N14-C15 117°; N14-C15-C16-C17 -1°; C7 on C8 equatorial; N14 on C13 axial; C21 on C13 equatorial", "energy_above_the_lowest_ev": 0.027}
{"conformer": "4", "shape": "F1-C2-O5-C6 -175°; C2-O5-C6-C7 -148°; C12-C13-N14-C15 117°; N14-C15-C16-C17 -178°; C7 on C8 equatorial; N14 on C13 axial; C21 on C13 equatorial", "energy_above_the_lowest_ev": 0.140}

### FC(F)(F)O[C@@H]1C[C@@H]2CCCC[C@@]2(/N=C\c2c[nH]nn2)C1

{"conformer": "1", "shape": "F1-C2-O5-C6 -176°; C2-O5-C6-C7 -150°; C12-C13-N14-C15 73°; N14-C15-C16-C17 171°; C7 on C8 equatorial; N14 on C13 axial; C21 on C13 equatorial", "energy_above_the_lowest_ev": 0.000}
{"conformer": "2", "shape": "F1-C2-O5-C6 176°; C2-O5-C6-C7 -88°; C12-C13-N14-C15 71°; N14-C15-C16-C17 176°; C7 on C8 equatorial; N14 on C13 axial; C21 on C13 equatorial", "energy_above_the_lowest_ev": 0.005}
{"conformer": "3", "shape": "F1-C2-O5-C6 -62°; C2-O5-C6-C7 -85°; C12-C13-N14-C15 68°; N14-C15-C16-C17 3°; C7 on C8 equatorial; N14 on C13 axial; C21 on C13 equatorial", "energy_above_the_lowest_ev": 0.033}
{"conformer": "4", "shape": "F1-C2-O5-C6 48°; C2-O5-C6-C7 39°; C12-C13-N14-C15 69°; N14-C15-C16-C17 5°; C7 on C8 equatorial; N14 on C13 axial; C21 on C13 equatorial", "energy_above_the_lowest_ev": 0.160}

### FC(F)(F)O[C@@H]1C[C@H]2CCCC[C@@]2(/N=C/c2c[nH]nn2)C1

{"conformer": "1", "shape": "F1-C2-O5-C6 55°; C2-O5-C6-C7 -90°; C12-C13-N14-C15 119°; N14-C15-C16-C17 -1°; C7 on C8 equatorial; N14 on C13 equatorial; C21 on C13 axial", "energy_above_the_lowest_ev": 0.000}
{"conformer": "2", "shape": "F1-C2-O5-C6 64°; C2-O5-C6-C7 -150°; C12-C13-N14-C15 126°; N14-C15-C16-C17 -178°; C7 on C8 equatorial; N14 on C13 equatorial; C21 on C13 axial", "energy_above_the_lowest_ev": 0.127}
{"conformer": "3", "shape": "F1-C2-O5-C6 175°; C2-O5-C6-C7 -98°; C12-C13-N14-C15 103°; N14-C15-C16-C17 -1°", "energy_above_the_lowest_ev": 0.132}
{"conformer": "4", "shape": "F1-C2-O5-C6 -177°; C2-O5-C6-C7 -151°; C12-C13-N14-C15 75°; N14-C15-C16-C17 -2°", "energy_above_the_lowest_ev": 0.137}
{"conformer": "5", "shape": "F1-C2-O5-C6 -56°; C2-O5-C6-C7 -148°; C12-C13-N14-C15 -179°; N14-C15-C16-C17 3°", "energy_above_the_lowest_ev": 0.148}

### FC(F)(F)O[C@@H]1C[C@H]2CCCC[C@@]2(/N=C\c2c[nH]nn2)C1

{"conformer": "1", "shape": "F1-C2-O5-C6 64°; C2-O5-C6-C7 -153°; C12-C13-N14-C15 79°; N14-C15-C16-C17 164°; C7 on C8 axial; N14 on C13 axial; C21 on C13 equatorial", "energy_above_the_lowest_ev": 0.000}
{"conformer": "2", "shape": "F1-C2-O5-C6 -56°; C2-O5-C6-C7 -152°; C12-C13-N14-C15 82°; N14-C15-C16-C17 158°; C7 on C8 axial; N14 on C13 axial; C21 on C13 equatorial", "energy_above_the_lowest_ev": 0.000}
{"conformer": "3", "shape": "F1-C2-O5-C6 63°; C2-O5-C6-C7 -156°; C12-C13-N14-C15 177°; N14-C15-C16-C17 -176°; C7 on C8 axial; N14 on C13 axial; C21 on C13 equatorial", "energy_above_the_lowest_ev": 0.096}
{"conformer": "4", "shape": "F1-C2-O5-C6 -40°; C2-O5-C6-C7 -71°; C12-C13-N14-C15 77°; N14-C15-C16-C17 -15°; C7 on C8 axial; N14 on C13 axial; C21 on C13 equatorial", "energy_above_the_lowest_ev": 0.105}
{"conformer": "5", "shape": "F1-C2-O5-C6 37°; C2-O5-C6-C7 37°; C12-C13-N14-C15 82°; N14-C15-C16-C17 154°; C7 on C8 axial; N14 on C13 axial; C21 on C13 equatorial", "energy_above_the_lowest_ev": 0.169}